# Proton affinities, computed (gas phase, 298.15 K, ±2 kJ/mol)

## O=C1OC(c2ccccc2)CC1[N+](=O)[O-]

ion formed: atom | proton affinity (kJ/mol)
O=[N+]([O-])C1CC(c2ccccc2)OC1=[OH+]: O | 823.2
O=C1[OH+]C(c2ccccc2)CC1[N+](=O)[O-]: O | 739.7

## COC(C)C[N+](=O)[O-]

C[OH+]C(C)C[N+](=O)[O-]: O | 827.9

## C#CC1C=CC(c2ccc(C#N)cc2)C=C1

C#CC1C=CC(c2ccc(C#[NH+])cc2)C=C1: N | 830.0

## CC(=O)NCNS(=O)(=O)CC1CC1

CC(=[OH+])NCNS(=O)(=O)CC1CC1: O | 907.9